## Vibrations of C#C[C@H]1O[C@@H]1CCl, C5H5ClO (calculated, isolated molecules, harmonic)

Vibrational wavenumbers, cm⁻¹: 71, 115, 163, 232, 356, 391, 492, 549, 649, 679, 780, 824, 854, 953, 1017, 1084, 1104, 1147, 1211, 1266, 1298, 1359, 1485, 1500, 2186, 3097, 3150, 3154, 3167, 3466
Zero-point energy: 226.1 kJ/mol
Entropy at 298.15 K (vibrations below 60 cm^-1 counted as 60): 358.2 J/(mol K)
Rotational constants (GHz): 4.654, 1.110, 0.938